Calculated positions (Å), relaxed molecules. Atoms in the order of the SMILES, hydrogens last

[SiH3][C@H]1CC[C@H](Cl)CC1

Angles: Si1–C2–C3 112°, Si1–C2–C8 112°, C3–C2–C8 110°, C2–C3–C4 112°, C3–C4–C5 110°, C4–C5–Cl6 110°, C4–C5–C7 112°, Cl6–C5–C7 110°, C5–C7–C8 110°, C2–C8–C7 111°

21
[SiH3][C@H]1CC[C@H](Cl)CC1
Si -1.327 -0.917 -2.208
C -0.163 -0.568 -0.781
C 0.428 0.844 -0.861
C 1.394 1.114 0.292
C 0.697 0.892 1.622
Cl 1.855 1.178 2.966
C 0.121 -0.506 1.732
C -0.846 -0.771 0.577
H -0.626 -0.742 -3.497
H -2.469 0.023 -2.158
H -1.847 -2.298 -2.126
H 0.663 -1.287 -0.856
H -0.385 1.577 -0.832
H 0.947 0.992 -1.811
H 1.783 2.130 0.244
H 2.245 0.432 0.228
H -0.088 1.633 1.761
H -0.379 -0.626 2.693
H 0.942 -1.226 1.697
H -1.700 -0.091 0.656
H -1.244 -1.784 0.663

C=CCc1nccc(-c2ccc(C#N)cc2)n1

Angles: C1–C2–C3 124°, C2–C3–C4 111°, C3–C4–N5 117°, C3–C4–N17 117°, N5–C4–N17 126°, C4–N5–C6 116°, N5–C6–C7 123°, C6–C7–C8 117°, C7–C8–C9 123°, C7–C8–N17 121°, C9–C8–N17 117°, C8–C9–C10 119°, C8–C9–C16 121°, C10–C9–C16 119°, C9–C10–C11 121°, C10–C11–C12 120°, C11–C12–C13 120°, C11–C12–C15 120°, C13–C12–C15 120°, C12–C13–N14 180°, C12–C15–C16 120°, C9–C16–C15 121°, C4–N17–C8 117°

28
C=CCc1nccc(-c2ccc(C#N)cc2)n1
C -2.211 3.309 -2.472
C -2.840 2.243 -1.982
C -2.780 1.828 -0.540
C -2.166 0.463 -0.407
N -2.916 -0.573 -0.800
C -2.342 -1.772 -0.714
C -1.055 -1.956 -0.238
C -0.359 -0.817 0.159
C 1.023 -0.871 0.682
C 1.817 0.278 0.645
C 3.121 0.248 1.109
C 3.645 -0.937 1.628
C 4.997 -0.974 2.107
N 6.089 -1.006 2.490
C 2.856 -2.086 1.686
C 1.555 -2.049 1.213
N -0.920 0.396 0.064
H -2.281 3.569 -3.518
H -1.614 3.950 -1.836
H -3.428 1.608 -2.634
H -2.191 2.539 0.035
H -3.791 1.783 -0.131
H -2.939 -2.615 -1.041
H -0.615 -2.941 -0.201
H 1.394 1.188 0.244
H 3.739 1.134 1.072
H 3.264 -2.997 2.101
H 0.946 -2.940 1.279

C#C[C@@H](C=C)N/C=C/S

Angles: C1–C2–C3 179°, C2–C3–C4 113°, C2–C3–N6 113°, C4–C3–N6 108°, C3–C4–C5 125°, C3–N6–C7 120°, N6–C7–C8 127°, C7–C8–S9 120°

18
C#C[C@@H](C=C)N/C=C/S
C 1.413 1.116 1.755
C 0.982 0.669 0.721
C 0.437 0.102 -0.522
C 1.503 -0.359 -1.481
C 2.812 -0.304 -1.257
N -0.478 -1.003 -0.288
C -1.675 -0.793 0.370
C -2.227 0.392 0.671
S -3.766 0.448 1.530
H 1.783 1.513 2.668
H -0.144 0.885 -1.019
H 1.116 -0.763 -2.407
H 3.513 -0.655 -1.999
H 3.208 0.097 -0.334
H -0.014 -1.863 -0.044
H -2.207 -1.703 0.615
H -1.721 1.329 0.494
H -4.536 0.891 0.526